# Computed bonds broken and formed (isolated molecules, 298.15 K, bond dissociation enthalpies in kcal/mol, ±0.5 kcal/mol)

CC(C)c1ccc(N(C)C)cn1 + methane (C) -> Cc1ccc(C(C)C)nc1 + dimethylamine (CNC)
Broken: C-N in CC(C)c1ccc(N(C)C)cn1 94.5, C-H in methane (C) 104.7
Formed: C-C in Cc1ccc(C(C)C)nc1 104.0, N-H in dimethylamine (CNC) 93.8
ΔH = 199.2 - 197.8 = 1.4 kcal/mol

CC(CC(N)=O)CC1CC1 + methane (C) -> CCC(N)=O + CCCC1CC1
Broken: C-C in CC(CC(N)=O)CC1CC1 85.3, C-H in methane (C) 104.7
Formed: C-C in CCC(N)=O 86.6, C-H in CCCC1CC1 98.7
ΔH = 190.0 - 185.3 = 4.7 kcal/mol